## Calculated electron affinities of radicals (isolated molecules, 298.15 K, ±1.8 kJ/mol)

{"radical": "C[C](F)S(C)=O", "anion": "C[C-](F)S(C)=O", "electron_affinity_kj_per_mol": 150.8}
{"radical": "[CH2]S(=O)C(C)F", "anion": "[CH2-]S(=O)C(C)F", "electron_affinity_kj_per_mol": 191.2}